Geometry and vibrations of N#CCNC(=S)NC(F)F, C4H5F2N3S (computed, isolated molecules, Å, at the energy minimum)

15
C4H5F2N3S
H 1.9640 1.7354 -0.6747
C -1.7368 -2.2521 0.4370
S 1.8250 -0.7007 -1.7319
H 0.7953 3.1761 0.6153
H -0.5906 -0.0952 0.8141
C -0.5300 -1.8945 -0.3102
H -0.7248 -1.9636 -1.3800
N -2.6862 -2.5255 1.0359
C 0.9086 0.0380 -0.5714
C 0.3240 2.2080 0.4800
F -0.8319 2.3740 -0.2121
N 1.2108 1.3219 -0.1525
H 0.2666 -2.6031 -0.0806
F -0.0568 1.7261 1.6952
N -0.1372 -0.5447 0.0359

Harmonic vibrations (cm^-1): 34, 52, 79, 95, 170, 195, 231, 304, 344, 411, 481, 512, 520, 532, 564, 650, 749, 870, 949, 1006, 1036, 1077, 1162, 1191, 1232, 1257, 1344, 1368, 1400, 1474, 1501, 1544, 1582, 2307, 3060, 3101, 3153, 3615, 3638
Zero-point energy: 64.0 kcal/mol
Entropy at 298.15 K (vibrations below 60 cm^-1 counted as 60): 429.9 J/(mol K)
Rotational constants (GHz): 1.196, 0.867, 0.553